Isomers of C10H17N4P (calculated, gas phase, 298.15 K, ±0.2 kcal/mol):

| isomer | enthalpy above the lowest of these (kcal/mol) |
| --- | --- |
| CP(C)[C@H]1Cc2nncnc2[C@H](CN)C1 | 0.3 |
| CP(C)[C@H]1Cc2nncnc2[C@@H](CN)C1 | 0.0 |